## Calculated bond dissociation enthalpies (isolated molecules, 298.15 K, ±0.5 kcal/mol)

### COC(=O)CN(C)N=O

bond  radicals formed                           bond dissociation enthalpy (kcal/mol)
C-O   methyl radical, [CH3] + CN(CC([O])=O)N=O  89.7
C-O   methoxy radical, C[O] + CN(C[C]=O)N=O     100.9
C-C   CO[C]=O + [CH2]N(C)N=O                    81.1
C-N   [CH2]C(=O)OC + C[N]N=O                    63.7
C-N   COC(=O)C[N]N=O + methyl radical, [CH3]    70.2
N-N   C[N]CC(=O)OC + [N]=O                      47.2
C-H   [CH2]OC(=O)CN(C)N=O + hydrogen atom, [H]  100.0
C-H   COC(=O)[CH]N(C)N=O + hydrogen atom, [H]   86.0
C-H   [CH2]N(CC(=O)OC)N=O + hydrogen atom, [H]  91.4

### O=CCC(=O)OC(F)(F)F

bond  radicals formed                               bond dissociation enthalpy (kcal/mol)
C-C   formyl radical, [CH]=O + [CH2]C(=O)OC(F)(F)F  76.3
C-C   [CH2]C=O + O=[C]OC(F)(F)F                     83.6
C-O   O=[C]CC=O + [O]C(F)(F)F                       102.5
C-O   [O]C(=O)CC=O + F[C](F)F                       99.3
C-F   O=CCC(=O)O[C](F)F + fluorine atom, [F]        127.1
C-H   O=[C]CC(=O)OC(F)(F)F + hydrogen atom, [H]     90.1
C-H   O=C[CH]C(=O)OC(F)(F)F + hydrogen atom, [H]    95.1

### COc1cccc(NN)c1

bond  radicals formed                          bond dissociation enthalpy (kcal/mol)
C-O   methyl radical, [CH3] + NNc1cccc([O])c1  64.1
C-O   methoxy radical, C[O] + NNc1c[c]ccc1     102.0
C-N   COc1c[c]ccc1 + [NH]N                     84.3
N-N   COc1cccc([NH])c1 + amino radical, [NH2]  53.9
C-H   [CH2]Oc1cccc(NN)c1 + hydrogen atom, [H]  97.6
C-H   COc1[c]ccc(NN)c1 + hydrogen atom, [H]    113.7
C-H   COc1c[c]cc(NN)c1 + hydrogen atom, [H]    112.3
C-H   COc1cc[c]c(NN)c1 + hydrogen atom, [H]    114.1
N-H   COc1cccc([N]N)c1 + hydrogen atom, [H]    76.0
N-H   COc1cccc(N[NH])c1 + hydrogen atom, [H]   80.5
C-H   COc1[c]c(NN)ccc1 + hydrogen atom, [H]    113.4

### C=Cc1nc(Cc2ccccc2)cs1

bond  radicals formed                                 bond dissociation enthalpy (kcal/mol)
C-C   vinyl radical, [CH]=C + [c]1nc(Cc2ccccc2)cs1    116.4
C-C   C=Cc1n[c]cs1 + benzyl radical, [CH2]c1ccccc1    94.5
C-C   [CH2]c1csc(C=C)n1 + phenyl radical, [c]1ccccc1  91.4
C-H   [CH]=Cc1nc(Cc2ccccc2)cs1 + hydrogen atom, [H]   112.1
C-H   C=[C]c1nc(Cc2ccccc2)cs1 + hydrogen atom, [H]    104.1
C-H   C=Cc1nc([CH]c2ccccc2)cs1 + hydrogen atom, [H]   83.4
C-H   C=Cc1nc(Cc2[c]cccc2)cs1 + hydrogen atom, [H]    112.8
C-H   C=Cc1nc(Cc2c[c]ccc2)cs1 + hydrogen atom, [H]    112.6
C-H   C=Cc1nc(Cc2cc[c]cc2)cs1 + hydrogen atom, [H]    112.9
C-H   C=Cc1nc(Cc2ccccc2)[c]s1 + hydrogen atom, [H]    118.8

### C=Cc1nc2ccc(SC)cc2[nH]1

bond  radicals formed                                   bond dissociation enthalpy (kcal/mol)
C-C   vinyl radical, [CH]=C + CSc1ccc2n[c][nH]c2c1      122.2
C-S   C=Cc1nc2cc[c]cc2[nH]1 + C[S]                      86.0
C-S   C=Cc1nc2ccc([S])cc2[nH]1 + methyl radical, [CH3]  64.7
C-H   [CH]=Cc1nc2ccc(SC)cc2[nH]1 + hydrogen atom, [H]   110.8
C-H   C=[C]c1nc2ccc(SC)cc2[nH]1 + hydrogen atom, [H]    106.8
C-H   C=Cc1nc2[c]cc(SC)cc2[nH]1 + hydrogen atom, [H]    114.4
C-H   C=Cc1nc2c[c]c(SC)cc2[nH]1 + hydrogen atom, [H]    112.3
C-H   [CH2]Sc1ccc2nc(C=C)[nH]c2c1 + hydrogen atom, [H]  93.1
C-H   C=Cc1nc2ccc(SC)[c]c2[nH]1 + hydrogen atom, [H]    114.2
N-H   C=CC1=Nc2ccc(SC)cc2[N]1 + hydrogen atom, [H]      93.2

### CS(=O)(=O)C(S)c1ccccc1

bond  radicals formed                                  bond dissociation enthalpy (kcal/mol)
C-S   methyl radical, [CH3] + O=[S](=O)C(S)c1ccccc1    72.4
C-S   C[S](=O)=O + S[CH]c1ccccc1                       55.4
C-S   CS(=O)(=O)[CH]c1ccccc1 + sulfanyl radical, [SH]  64.8
C-C   CS(=O)(=O)[CH]S + phenyl radical, [c]1ccccc1     94.7
C-H   [CH2]S(=O)(=O)C(S)c1ccccc1 + hydrogen atom, [H]  105.3
C-H   CS(=O)(=O)[C](S)c1ccccc1 + hydrogen atom, [H]    85.0
S-H   CS(=O)(=O)C([S])c1ccccc1 + hydrogen atom, [H]    89.3
C-H   CS(=O)(=O)C(S)c1[c]cccc1 + hydrogen atom, [H]    113.6
C-H   CS(=O)(=O)C(S)c1c[c]ccc1 + hydrogen atom, [H]    113.1
C-H   CS(=O)(=O)C(S)c1cc[c]cc1 + hydrogen atom, [H]    113.1